Computed torsional energies of CO[C@@H]1CC[C@@H](C=O)C1=O (isolated molecules, the rest relaxed at each angle, atoms numbered as in the SMILES, hydrogens last, from a machine-learned potential, ±0.004 eV):

| C1-O2-C3-C4 angle (degrees) | energy (eV) |
| --- | --- |
| 0 | 0.322 |
| 30 | 0.266 |
| 60 | 0.183 |
| 90 | 0.248 |
| 120 | 0.229 |
| 150 | 0.110 |
| 180 | 0.000 |
| 210 | 0.045 |
| 240 | 0.122 |
| 270 | 0.091 |
| 300 | 0.110 |
| 330 | 0.207 |